Calculated reaction thermochemistry (isolated molecules, 298.15 K, ±0.03 eV)

reaction	type	heat of reaction (eV)
Nc1nccs1 + ClCl ⇌ Nc1ncc(Cl)s1 + Cl	chlorination of the aromatic ring	-1.055
O=C(O)c1csc(O)n1 + C ⇌ Cc1csc(O)n1 + O=CO	exchange of groups with methane	0.289
O=C(O)c1csc(S)n1 + O[N+](=O)[O-] ⇌ O=C(O)c1nc(S)sc1[N+](=O)[O-] + O	nitration of the aromatic ring with nitric acid	-0.698
O=C(O)c1nc(O)cs1 + O[N+](=O)[O-] ⇌ O=C(O)c1nc(O)c([N+](=O)[O-])s1 + O	nitration of the aromatic ring with nitric acid	-1.139